Effects of one substituent (calculated, gas phase, 298.15 K, from a machine-learned potential, ±0.5 kcal/mol)

Bond dissociation enthalpy:

| substituent | molecule | product | bond dissociation enthalpy (kcal/mol) |
| --- | --- | --- | --- |
| H | CS(=O)(=O)CC=S | CS(=O)(=O)[CH]C=S + [H] | 84.4 |
| isopropyl | CC(C)C(=S)CS(C)(=O)=O | CC(C)C(=S)[CH]S(C)(=O)=O + [H] | 87.6 |
| aminomethyl | CS(=O)(=O)CC(=S)CN | CS(=O)(=O)[CH]C(=S)CN + [H] | 88.5 |
| 4-nitrophenyl | CS(=O)(=O)CC(=S)c1ccc([N+](=O)[O-])cc1 | CS(=O)(=O)[CH]C(=S)c1ccc([N+](=O)[O-])cc1 + [H] | 88.6 |
| fluoro | CS(=O)(=O)CC(F)=S | CS(=O)(=O)[CH]C(F)=S + [H] | 89.9 |
| bromo | CS(=O)(=O)CC(=S)Br | CS(=O)(=O)[CH]C(=S)Br + [H] | 90.3 |
| methoxy | COC(=S)CS(C)(=O)=O | COC(=S)[CH]S(C)(=O)=O + [H] | 95.4 |

Proton affinity:

| substituent | molecule | product | proton affinity (kcal/mol) |
| --- | --- | --- | --- |
| nitro | CC(=O)Oc1ccc([N+](=O)[O-])nn1 | CC(=O)Oc1ccc([N+](=O)[O-])n[nH+]1 | 210.4 |
| cyano | CC(=O)Oc1ccc(C#N)nn1 | CC(=O)Oc1ccc(C#N)n[nH+]1 | 211.6 |
| carboxy | CC(=O)Oc1ccc(C(=O)O)nn1 | CC(=O)Oc1ccc(C(=O)O)n[nH+]1 | 215.9 |
| formyl | CC(=O)Oc1ccc(C=O)nn1 | CC(=O)Oc1ccc(C=O)n[nH+]1 | 217.2 |
| hydroxymethyl | CC(=O)Oc1ccc(CO)nn1 | CC(=O)Oc1ccc(CO)n[nH+]1 | 224.8 |
| acetamido | CC(=O)Nc1ccc(OC(C)=O)nn1 | CC(=O)Nc1ccc(OC(C)=O)[nH+]n1 | 225.6 |
| methyl | CC(=O)Oc1ccc(C)nn1 | CC(=O)Oc1ccc(C)n[nH+]1 | 226.4 |
| isopropyl | CC(=O)Oc1ccc(C(C)C)nn1 | CC(=O)Oc1ccc(C(C)C)n[nH+]1 | 227.8 |

| substituent | molecule | product | proton affinity (kcal/mol) |
| --- | --- | --- | --- |
| mercapto | O=S(=O)(Cc1ccccc1)NCS | O=S(=[OH+])(Cc1ccccc1)NCS | 193.4 |
| nitro | O=[N+]([O-])CNS(=O)(=O)Cc1ccccc1 | O=[N+]([O-])CNS(=O)(=[OH+])Cc1ccccc1 | 194.7 |
| vinyl | C=CCNS(=O)(=O)Cc1ccccc1 | C=CCNS(=O)(=[OH+])Cc1ccccc1 | 198.5 |
| methyl | CCNS(=O)(=O)Cc1ccccc1 | CCNS(=O)(=[OH+])Cc1ccccc1 | 198.6 |
| isopropyl | CC(C)CNS(=O)(=O)Cc1ccccc1 | CC(C)CNS(=O)(=[OH+])Cc1ccccc1 | 199.5 |
| tert-butyl | CC(C)(C)CNS(=O)(=O)Cc1ccccc1 | CC(C)(C)CNS(=O)(=[OH+])Cc1ccccc1 | 201.1 |
| phenyl | O=S(=O)(Cc1ccccc1)NCc1ccccc1 | O=S(=[OH+])(Cc1ccccc1)NCc1ccccc1 | 202.0 |
| acetyl | CC(=O)CNS(=O)(=O)Cc1ccccc1 | CC(=O)CNS(=O)(=[OH+])Cc1ccccc1 | 206.5 |